# Reaction thermochemistry (calculated, isolated molecules, 298.15 K, ±0.7 kcal/mol)

reaction                                                                                          reaction enthalpy (kcal/mol)  Gibbs energy of reaction (kcal/mol)  log10 K
C=CC(O)c1cccs1 + nitric acid, O[N+](=O)[O-] -> C=CC(O)c1cc([N+](=O)[O-])cs1 + water, O            -29.2                         -27.8                                20.4
C=CC(O)c1cccs1 + methane, C -> allyl alcohol, C=CCO + 2-methylthiophene, Cc1cccs1                 5.0                           2.4                                  -1.7
C=CC(O)c1cccs1 + hydrogen chloride, Cl -> OC(CCCl)c1cccs1                                         -17.2                         -6.2                                 4.5
C=CC(O)c1cccs1 + chlorine, ClCl -> C=CC(O)c1sccc1Cl + hydrogen chloride, Cl                       -27.8                         -27.2                                20.0
C=CC(O)c1cccs1 + hydrogen, [H][H] -> CCC(O)c1cccs1                                                -32.2                         -23.5                                17.3
C=CC(O)c1cccs1 + hydrogen bromide, Br -> OC(CCBr)c1cccs1                                          -19.3                         -8.4                                 6.2
C=CC(O)c1cccs1 + nitric acid, O[N+](=O)[O-] -> C=CC(O)c1ccc([N+](=O)[O-])s1 + water, O            -26.6                         -25.2                                18.5
C=CC(O)c1cccs1 -> C=CC(=O)c1cccs1 + hydrogen, [H][H]                                              9.9                           1.1                                  -0.8
CS(=O)(=O)c1ccnnc1 + chlorine, ClCl -> O=S(=O)(CCl)c1ccnnc1 + hydrogen chloride, Cl               -22.6                         -22.0                                16.1
CS(=O)(=O)c1ccnnc1 + chlorine, ClCl -> CS(=O)(=O)c1ccnnc1Cl + hydrogen chloride, Cl               -26.6                         -25.7                                18.9
CS(=O)(=O)c1ccnnc1 + nitric acid, O[N+](=O)[O-] -> CS(=O)(=O)c1cnncc1[N+](=O)[O-] + water, O      -19.6                         -17.9                                13.1
CS(=O)(=O)c1ccnnc1 + nitric acid, O[N+](=O)[O-] -> CS(=O)(=O)c1cnnc([N+](=O)[O-])c1 + water, O    -23.2                         -21.8                                16.0
CS(=O)(=O)c1ccnnc1 + chlorine, ClCl -> CS(=O)(=O)c1cnnc(Cl)c1 + hydrogen chloride, Cl             -28.1                         -27.5                                20.2
NC1CCCC(F)O1 + chlorine, ClCl -> NC1CCCC(F)(Cl)O1 + hydrogen chloride, Cl                         -32.3                         -31.4                                23.0
NC1CCCC(F)O1 + chlorine, ClCl -> NC1CCC(Cl)C(F)O1 + hydrogen chloride, Cl                         -29.3                         -28.7                                21.0
N#CC(CO)c1ccc(N)cc1 + methane, C -> ethanol, CCO + N#CCc1ccc(N)cc1                                5.3                           2.7                                  -2.0
N#CC(CO)c1ccc(N)cc1 + chlorine, ClCl -> N#CC(c1ccc(N)cc1)C(O)Cl + hydrogen chloride, Cl           -31.7                         -30.7                                22.5
N#CC(CO)c1ccc(N)cc1 + chlorine, ClCl -> N#CC(CO)c1ccc(N)cc1Cl + hydrogen chloride, Cl             -28.6                         -27.9                                20.4
N#CC(CO)c1ccc(N)cc1 + water, O -> NC(=O)C(CO)c1ccc(N)cc1                                          -20.5                         -8.7                                 6.4
N#CC(CO)c1ccc(N)cc1 -> C=C(C#N)c1ccc(N)cc1 + water, O                                             5.6                           -5.4                                 4.0
N#CC(CO)c1ccc(N)cc1 + chlorine, ClCl -> N#CC(Cl)(CO)c1ccc(N)cc1 + hydrogen chloride, Cl           -25.0                         -24.1                                17.6
N#CC(CO)c1ccc(N)cc1 + nitric acid, O[N+](=O)[O-] -> N#CC(CO)c1ccc(N)c([N+](=O)[O-])c1 + water, O  -30.7                         -29.2                                21.4
N#CC(CO)c1ccc(N)cc1 -> N#CC(C=O)c1ccc(N)cc1 + hydrogen, [H][H]                                    20.7                          11.7                                 -8.5